Electron affinities of radicals, calculated (isolated molecules, 298.15 K, from a machine-learned potential, ±0.018 eV):

radical,anion,electron affinity (eV)
CC[CH]C(N)=O,CC[CH-]C(N)=O,1.419
CCCC([NH])=O,CCCC([NH-])=O,2.810
O=C([N]C(C(F)(F)F)C(F)(F)F)c1ccccc1,O=C([N-]C(C(F)(F)F)C(F)(F)F)c1ccccc1,3.910